Calculated deprotonation enthalpies (gas phase, 298.15 K, machine-learned potential, ±0.5 kcal/mol)

CCc1ccc(CN)nc1

ion formed: atom; deprotonation enthalpy (kcal/mol)
- CCc1ccc(C[NH-])nc1: N; 391.0

CCc1ccc(CO)nc1

- CCc1ccc(C[O-])nc1: O; 371.0